# Calculated geometry (gas phase, Å, at the energy minimum)

## O=NC(CF)CF, C3H5F2NO

Rotational constants (GHz): 2.996, 2.367, 1.596

12
C3H5F2NO
F 0.999 0.639 1.763
H -0.277 -1.344 0.720
H 1.838 -0.673 -0.326
F 0.959 0.539 -1.669
C -0.140 0.788 0.982
H -0.997 0.885 1.643
C -0.253 -0.439 0.105
N -1.508 -0.498 -0.697
H 0.747 -1.453 -1.509
O -2.233 0.452 -0.535
C 0.898 -0.588 -0.866
H -0.033 1.692 0.389

## CC(=O)N[C@@H](C(C)C)[C@@H](C)c1nnco1, C10H17N3O2

Rotational constants (GHz): 0.859, 0.502, 0.401

32
C10H17N3O2
H -1.605 1.031 2.052
C 0.074 1.175 0.693
H -3.533 1.573 -1.044
H -1.946 -1.706 -1.653
H -3.408 -0.739 -1.881
H 2.383 -2.685 0.940
H -1.945 2.081 -1.610
N 2.291 0.438 1.582
C -1.952 0.183 -0.573
O 1.855 -1.113 -1.341
C -2.326 -0.692 -1.765
C 1.653 -2.951 0.176
H 2.143 -3.575 -0.566
O 2.278 1.689 -0.233
H 4.337 1.635 -0.562
H -2.425 -0.232 0.323
N 0.007 -1.180 -0.035
C -2.475 1.599 -0.786
H -0.181 2.175 0.340
H -0.246 -0.031 2.465
H -2.366 2.225 0.099
C 1.198 -1.675 -0.482
C -0.520 0.949 2.079
H 0.051 0.403 -1.313
H 0.836 -3.498 0.642
N 3.614 0.583 1.133
C 1.556 1.093 0.748
C 3.537 1.308 0.076
C -0.434 0.160 -0.366
H -0.411 -1.631 0.761
H -0.136 1.686 2.780
H -1.906 -0.276 -2.682

## CC(=O)N[C@@H](C(C)C)[C@H](C)c1nnco1, C10H17N3O2

Rotational constants (GHz): 0.811, 0.438, 0.367

32
C10H17N3O2
H -1.976 -2.084 -0.552
H 1.575 -0.377 -0.309
C -1.456 -1.492 -1.304
H 0.615 1.758 0.624
C -1.163 -0.095 -0.752
H -0.667 2.415 -4.427
C -0.339 -0.156 0.545
H -2.115 0.387 -0.526
H -1.753 2.354 0.358
N 0.924 -0.826 0.316
C 2.558 -2.611 0.447
H 3.085 -2.872 1.362
C 0.482 0.981 2.616
N 0.867 1.781 -3.105
H 1.384 0.373 2.575
C -1.390 2.021 1.330
H 3.160 -1.917 -0.134
H -0.890 -0.801 1.233
H 0.733 1.934 3.080
H -0.237 0.470 3.258
C -0.494 0.734 -1.793
C -0.108 1.201 1.227
H -1.216 2.910 1.935
N 0.759 1.010 -1.938
C 1.204 -2.056 0.818
H 2.410 -3.526 -0.122
H -0.530 -2.005 -1.558
C -0.331 1.893 -3.550
H -2.182 1.443 1.811
H -2.077 -1.432 -2.196
O -1.256 1.265 -2.787
O 0.424 -2.681 1.519

## O[C@@H](C[C@@H]1CC[C@@H](Oc2ccncn2)C1)C(F)(F)F, C12H15F3N2O2

Rotational constants (GHz): 1.280, 0.119, 0.116

34
C12H15F3N2O2
N 2.653 -1.483 4.915
H -1.918 1.296 0.455
F -1.122 2.232 -4.820
F -1.435 0.310 -5.739
O 0.470 0.198 -3.721
C -1.601 0.995 -4.611
C -0.840 1.126 0.384
H 0.294 -1.818 0.885
N 0.761 -1.044 3.525
H -0.976 0.249 2.390
H 4.421 -0.546 4.401
C -0.533 0.414 -0.932
C 1.386 -1.617 4.563
H -0.620 -1.751 -1.317
O 0.966 0.376 1.721
H -1.298 -0.682 -3.378
C -1.171 1.082 -2.138
H 0.551 0.380 -1.067
H -0.335 2.083 0.507
H -1.388 -1.835 1.364
H -2.122 -1.023 -0.751
H -0.799 2.105 -2.240
C 3.382 -0.670 4.128
H 0.776 -2.265 5.177
F -2.916 1.105 -4.394
H 0.861 1.076 -3.738
C 2.860 -0.021 3.035
C -0.434 0.128 1.457
H 3.446 0.632 2.407
C -0.902 0.332 -3.434
C -1.033 -1.003 -0.642
H -2.251 1.149 -1.986
C -0.639 -1.261 0.823
C 1.503 -0.249 2.772